Calculated enthalpies of isomers of C15H19ClN2O3 (gas phase, 298.15 K, from a machine-learned potential, ±0.3 kcal/mol):

isomer: relative enthalpy (kcal/mol)
COC(=O)[C@@H]1CCC[C@@H](NC(=O)c2ccccc2)[C@H](Cl)N1: 3.7
COC(=O)[C@@H]1CCC[C@H](NC(=O)c2ccccc2)[C@H](Cl)N1: 2.3
COC(=O)[C@@H]1CCC[C@H](NC(=O)c2ccccc2)[C@@H](Cl)N1: 0.6
COC(=O)[C@@H]1CCC[C@@H](NC(=O)c2ccccc2)[C@@H](Cl)N1: 0.0